Calculated positions (Å), relaxed molecules. Atoms in the order of the SMILES, hydrogens last

# FC(F)(F)O/C=C\C=N/c1ccccc1

| atom | x (Å) | y (Å) | z (Å) |
| --- | --- | --- | --- |
| F1 | -0.546 | 1.616 | 4.833 |
| C2 | 0.646 | 1.146 | 4.465 |
| F3 | 1.131 | 0.405 | 5.436 |
| F4 | 1.442 | 2.197 | 4.283 |
| O5 | 0.566 | 0.375 | 3.359 |
| C6 | 0.065 | 0.993 | 2.231 |
| C7 | -0.016 | 0.330 | 1.077 |
| C8 | 0.379 | -1.068 | 0.929 |
| N9 | 0.362 | -1.757 | -0.149 |
| C10 | 0.013 | -1.138 | -1.369 |
| C11 | 0.824 | -0.158 | -1.941 |
| C12 | 0.487 | 0.391 | -3.174 |
| C13 | -0.659 | -0.028 | -3.840 |
| C14 | -1.459 | -1.014 | -3.272 |
| C15 | -1.121 | -1.580 | -2.050 |
| H16 | -0.246 | 2.019 | 2.356 |
| H17 | -0.411 | 0.863 | 0.226 |
| H18 | 0.692 | -1.585 | 1.830 |
| H19 | 1.720 | 0.156 | -1.422 |
| H20 | 1.123 | 1.148 | -3.611 |
| H21 | -0.920 | 0.403 | -4.796 |
| H22 | -2.348 | -1.352 | -3.787 |
| H23 | -1.726 | -2.361 | -1.611 |

Bonds of each atom but hydrogen, with their lengths:
F1: C2 1.333
C2: F1 1.333, F3 1.314, F4 1.331, O5 1.351
F3: C2 1.314
F4: C2 1.331
O5: C2 1.351, C6 1.380
C6: O5 1.380, C7 1.333, H16 1.079
C7: C6 1.333, C8 1.460, H17 1.079
C8: C7 1.460, N9 1.279, H18 1.085
N9: C8 1.279, C10 1.412
C10: N9 1.412, C11 1.395, C15 1.395
C11: C10 1.395, C12 1.391, H19 1.082
C12: C11 1.391, C13 1.390, H20 1.081
C13: C12 1.390, C14 1.391, H21 1.081
C14: C13 1.391, C15 1.388, H22 1.082
C15: C10 1.395, C14 1.388, H23 1.081

Angles: F1–C2–F3 109°, F1–C2–F4 107°, F1–C2–O5 112°, F3–C2–F4 109°, F3–C2–O5 108°, F4–C2–O5 112°, C2–O5–C6 116°, O5–C6–C7 120°, C6–C7–C8 123°, C7–C8–N9 127°, C8–N9–C10 120°, N9–C10–C11 121°, N9–C10–C15 119°, C11–C10–C15 120°, C10–C11–C12 120°, C11–C12–C13 120°, C12–C13–C14 119°, C13–C14–C15 121°, C10–C15–C14 120°

# CP(C)/C=C/[C@H](O)C1CC1

| atom | x (Å) | y (Å) | z (Å) |
| --- | --- | --- | --- |
| C1 | -0.813 | 3.430 | -0.466 |
| P2 | 0.454 | 2.359 | -1.261 |
| C3 | -0.159 | 2.471 | -2.992 |
| C4 | -0.226 | 0.739 | -0.815 |
| C5 | 0.527 | -0.191 | -0.223 |
| C6 | 0.047 | -1.542 | 0.209 |
| O7 | -1.312 | -1.693 | -0.164 |
| C8 | 0.235 | -1.731 | 1.691 |
| C9 | 0.313 | -3.135 | 2.229 |
| C10 | 1.542 | -2.267 | 2.193 |
| H11 | -0.699 | 3.385 | 0.616 |
| H12 | -1.827 | 3.124 | -0.730 |
| H13 | -0.660 | 4.462 | -0.781 |
| H14 | -0.015 | 3.488 | -3.355 |
| H15 | 0.415 | 1.799 | -3.628 |
| H16 | -1.217 | 2.213 | -3.066 |
| H17 | -1.269 | 0.516 | -1.022 |
| H18 | 1.571 | 0.014 | -0.010 |
| H19 | 0.660 | -2.299 | -0.302 |
| H20 | -1.641 | -2.474 | 0.285 |
| H21 | -0.267 | -0.996 | 2.304 |
| H22 | 0.260 | -3.946 | 1.516 |
| H23 | -0.136 | -3.339 | 3.188 |
| H24 | 1.922 | -1.885 | 3.127 |
| H25 | 2.297 | -2.505 | 1.458 |

Bonds of each atom but hydrogen, with their lengths:
C1: P2 1.840, H11 1.089, H12 1.092, H13 1.090
P2: C1 1.840, C3 1.840, C4 1.813
C3: P2 1.840, H14 1.089, H15 1.089, H16 1.092
C4: P2 1.813, C5 1.335, H17 1.086
C5: C4 1.335, C6 1.497, H18 1.085
C6: C5 1.497, O7 1.417, C8 1.506, H19 1.100
O7: C6 1.417, H20 0.959
C8: C6 1.506, C9 1.506, C10 1.499, H21 1.081
C9: C8 1.506, C10 1.505, H22 1.081, H23 1.078
C10: C8 1.499, C9 1.505, H24 1.078, H25 1.080

Angles: C1–P2–C3 98°, C1–P2–C4 99°, C3–P2–C4 99°, P2–C4–C5 121°, C4–C5–C6 125°, C5–C6–O7 109°, C5–C6–C8 111°, O7–C6–C8 111°, C6–C8–C9 118°, C6–C8–C10 119°, C9–C8–C10 60°, C8–C9–C10 60°, C8–C10–C9 60°